Calculated positions (Å), relaxed molecules. Atoms in the order of the SMILES, hydrogens last

Positions:
C1 0.945 3.282 0.266
C2 0.613 2.204 0.692
C3 0.228 0.874 1.158
C4 0.586 -0.207 0.144
C5 0.030 -1.590 0.418
C6 -0.720 -1.597 -0.696
S7 -1.816 -2.689 -1.492
C8 -0.290 -0.219 -1.150
H9 1.236 4.236 -0.096
H10 0.718 0.665 2.111
H11 -0.849 0.848 1.342
H12 1.655 -0.177 -0.068
H13 0.190 -2.304 1.213
H14 -1.714 -3.678 -0.596
H15 0.263 -0.187 -2.086
H16 -1.075 0.536 -1.163

Bonds of each atom but hydrogen, with their lengths:
C1: C2 1.206, H9 1.061
C2: C1 1.206, C3 1.461
C3: C2 1.461, C4 1.525, H10 1.092, H11 1.093
C4: C3 1.525, C5 1.516, C8 1.563, H12 1.090
C5: C4 1.516, C6 1.343, H13 1.080
C6: C5 1.343, S7 1.740, C8 1.513
S7: C6 1.740, H14 1.338
C8: C4 1.563, C6 1.513, H15 1.088, H16 1.089

Double bond: C5=C6
Triple bond: C1#C2

SMILES: C#CC[C@H]1C=C(S)C1

Positions:
C1 1.604 1.005 -0.360
N2 1.119 0.094 0.697
O3 1.930 -0.131 1.635
C4 -0.080 -0.450 0.670
C5 -1.063 -0.220 -0.395
N6 -2.228 -0.902 -0.198
O7 -0.899 0.510 -1.359
H8 1.569 0.500 -1.319
H9 0.963 1.877 -0.408
H10 2.615 1.257 -0.066
H11 -0.291 -1.090 1.512
H12 -2.322 -1.594 0.518
H13 -2.916 -0.854 -0.926

Bonds of each atom but hydrogen, with their lengths:
C1: N2 1.477, H8 1.084, H9 1.083, H10 1.083
N2: C1 1.477, O3 1.260, C4 1.317
O3: N2 1.260
C4: N2 1.317, C5 1.467, H11 1.078
C5: C4 1.467, N6 1.364, O7 1.220
N6: C5 1.364, H12 1.000, H13 1.003
O7: C5 1.220

Double bonds: N2=C4, C5=O7

N2=C4 E: O3 and C5 on opposite sides

SMILES: C/[N+]([O-])=C\C(N)=O

Positions:
Cl1 -0.542 0.637 4.508
C2 -0.183 1.021 2.872
C3 -0.262 0.119 1.887
C4 0.039 0.449 0.512
C5 -0.038 -0.445 -0.492
C6 0.261 -0.120 -1.869
C7 0.174 -1.029 -2.846
Br8 0.561 -0.631 -4.639
H9 0.106 2.049 2.714
H10 -0.561 -0.896 2.117
H11 0.336 1.469 0.294
H12 -0.336 -1.465 -0.273
H13 0.564 0.893 -2.102
H14 -0.121 -2.054 -2.683

Bonds of each atom but hydrogen, with their lengths:
Cl1: C2 1.718
C2: Cl1 1.718, C3 1.338, H9 1.079
C3: C2 1.338, C4 1.446, H10 1.083
C4: C3 1.446, C5 1.347, H11 1.084
C5: C4 1.347, C6 1.446, H12 1.085
C6: C5 1.446, C7 1.337, H13 1.083
C7: C6 1.337, Br8 1.877, H14 1.079
Br8: C7 1.877

Double bonds: C2=C3, C4=C5, C6=C7

C2=C3 E: Cl1 and C4 on opposite sides
C4=C5 E: C3 and C6 on opposite sides
C6=C7 E: C5 and Br8 on opposite sides

SMILES: Cl/C=C/C=C/C=C/Br

Positions:
N1 3.109 1.417 1.811
C2 2.194 0.764 0.991
C3 1.451 1.473 0.046
C4 0.500 0.824 -0.729
C5 0.263 -0.541 -0.588
C6 -0.791 -1.229 -1.398
O7 -1.938 -1.621 -0.611
C8 -2.534 -0.620 0.092
N9 -3.393 0.298 -0.779
O10 -3.459 0.088 -1.974
O11 -3.951 1.198 -0.174
C12 1.008 -1.245 0.360
C13 1.958 -0.608 1.140
H14 3.480 2.271 1.431
H15 3.833 0.830 2.189
H16 1.615 2.536 -0.074
H17 -0.068 1.390 -1.457
H18 -1.125 -0.597 -2.219
H19 -0.431 -2.170 -1.805
H20 -3.234 -1.047 0.803
H21 -1.844 0.063 0.588
H22 0.837 -2.306 0.488
H23 2.526 -1.168 1.872

Bonds of each atom but hydrogen, with their lengths:
N1: C2 1.391, H14 1.006, H15 1.006
C2: N1 1.391, C3 1.396, C13 1.400
C3: C2 1.396, C4 1.388, H16 1.082
C4: C3 1.388, C5 1.393, H17 1.083
C5: C4 1.393, C6 1.497, C12 1.396
C6: C5 1.497, O7 1.445, H18 1.089, H19 1.087
O7: C6 1.445, C8 1.361
C8: O7 1.361, N9 1.529, H20 1.085, H21 1.090
N9: C8 1.529, O10 1.215, O11 1.220
O10: N9 1.215
O11: N9 1.220
C12: C5 1.396, C13 1.384, H22 1.082
C13: C2 1.400, C12 1.384, H23 1.083

Double bond: N9=O10
Aromatic bonds: C2:C3, C2:C13, C3:C4, C4:C5, C5:C12, C12:C13

SMILES: Nc1ccc(COC[N+](=O)[O-])cc1